**Molecules in contact, calculated (gas phase, best geometry found, against the relaxed molecules far apart, machine-learned potential, ±0.1 kcal/mol)**

pair: binding energy (kcal/mol)
O=C/C=C/C=O with CS (methanethiol): 4.0
[Cl-] (chloride) with CC#N (acetonitrile): 14.4